Bonds broken and formed (calculated, isolated molecules, 298.15 K, bond dissociation enthalpies in kcal/mol, ±0.5 kcal/mol)

NCCNCC1CC1 + BrBr -> BrCCNCC1CC1 + NBr; broken C-N in NCCNCC1CC1 86.3, Br-Br in BrBr 46.0; formed C-Br in BrCCNCC1CC1 71.6, N-Br in NBr 52.1; ΔH 132.3 - 123.7 = 8.6 kcal/mol